## Electron affinities of radicals (calculated, isolated molecules, 298.15 K, ±0.4 kcal/mol)

radical: anion | electron affinity (kcal/mol)
- BrC1=CC=C[N]1: Brc1ccc[n-]1 | 57.9